Computed effects of one substituent (isolated molecules, 298.15 K, ±2 kJ/mol):

Bond dissociation enthalpy

substituent     molecule                      product                                bond dissociation enthalpy (kJ/mol)
mercapto        CC(=O)ON1CC(S)CC1=O           CC(=O)ON1CC(S)[CH]C1=O + [H]           394
bromo           CC(=O)ON1CC(Br)CC1=O          CC(=O)ON1CC(Br)[CH]C1=O + [H]          395
methylsulfonyl  CC(=O)ON1CC(S(C)(=O)=O)CC1=O  CC(=O)ON1CC(S(C)(=O)=O)[CH]C1=O + [H]  397
benzyl          CC(=O)ON1CC(Cc2ccccc2)CC1=O   CC(=O)ON1CC(Cc2ccccc2)[CH]C1=O + [H]   398
ethyl           CCC1CC(=O)N(OC(C)=O)C1        CCC1[CH]C(=O)N(OC(C)=O)C1 + [H]        399
aminomethyl     CC(=O)ON1CC(CN)CC1=O          CC(=O)ON1CC(CN)[CH]C1=O + [H]          400
amino           CC(=O)ON1CC(N)CC1=O           CC(=O)ON1CC(N)[CH]C1=O + [H]           407
hydroxy         CC(=O)ON1CC(O)CC1=O           CC(=O)ON1CC(O)[CH]C1=O + [H]           409

substituent      molecule               product                     bond dissociation enthalpy (kJ/mol)
formyl           C#CCOC(=O)C(O)C=O      C#CC[O] + O=[C]C(O)C=O      415
methoxycarbonyl  C#CCOC(=O)C(O)C(=O)OC  C#CC[O] + COC(=O)C(O)[C]=O  415
carbamoyl        C#CCOC(=O)C(O)C(N)=O   C#CC[O] + NC(=O)C(O)[C]=O   419
acetoxy          C#CCOC(=O)C(O)OC(C)=O  C#CC[O] + CC(=O)OC(O)[C]=O  421
ethynyl          C#CCOC(=O)C(O)C#C      C#CC[O] + C#CC(O)[C]=O      423
H                C#CCOC(=O)CO           C#CC[O] + O=[C]CO           423
amino            C#CCOC(=O)C(N)O        C#CC[O] + NC(O)[C]=O        424
hydroxymethyl    C#CCOC(=O)C(O)CO       C#CC[O] + O=[C]C(O)CO       427

Deprotonation enthalpy

substituent      molecule                      product                           deprotonation enthalpy (kJ/mol)
nitro            CC(=O)NCNC(=O)NC[N+](=O)[O-]  CC(=O)NCNC(=O)N[CH-][N+](=O)[O-]  1428
carboxy          CC(=O)NCNC(=O)NCC(=O)O        CC(=O)NCNC(=O)N[CH-]C(=O)O        1437
methoxycarbonyl  COC(=O)CNC(=O)NCNC(C)=O       COC(=O)[CH-]NC(=O)NCNC(C)=O       1451
formyl           CC(=O)NCNC(=O)NCC=O           CC(=O)NCNC(=O)N[CH-]C=O           1460
acetyl           CC(=O)CNC(=O)NCNC(C)=O        CC(=O)[CH-]NC(=O)NCNC(C)=O        1464
carbamoyl        CC(=O)NCNC(=O)NCC(N)=O        CC(=O)NCNC(=O)N[CH-]C(N)=O        1465
cyano            CC(=O)NCNC(=O)NCC#N           CC(=O)NCNC(=O)N[CH-]C#N           1473
methylsulfonyl   CC(=O)NCNC(=O)NCS(C)(=O)=O    CC(=O)NCNC(=O)N[CH-]S(C)(=O)=O    1477